**Reaction thermochemistry (computed, gas phase, 298.15 K, machine-learned potential, ±3 kJ/mol)**

| reaction | type | reaction enthalpy (kJ/mol) | Gibbs energy of reaction (kJ/mol) |
| --- | --- | --- | --- |
| NCC1CCOC1=O + C = CC1CCOC1=O + CN | exchange of groups with methane | 25 | 16 |
| NCC1CCOC1=O + ClCl = NC(Cl)C1CCOC1=O + Cl | chlorination of a saturated carbon | -139 | -137 |
| NCC1CCOC1=O + ClCl = NCC1C(=O)OCC1Cl + Cl | chlorination of a saturated carbon | -124 | -121 |
| C=C(C)C(N)C(=O)NCc1ccc(OC)cc1 + ClCl = C=C(C)C(N)C(=O)NCc1ccc(OC)cc1Cl + Cl | chlorination of the aromatic ring | -126 | -123 |
| C=C(C)C(N)C(=O)NCc1ccc(OC)cc1 + ClCl = C=C(C)C(N)(Cl)C(=O)NCc1ccc(OC)cc1 + Cl | chlorination of a saturated carbon | -134 | -130 |
| C=C(C)C(N)C(=O)NCc1ccc(OC)cc1 + BrBr = COc1ccc(CNC(=O)C(N)C(C)(Br)CBr)cc1 | addition of bromine to the C=C bond | -121 | -67 |
| C=C(C)C(N)C(=O)NCc1ccc(OC)cc1 + C = C=C(C)C + COc1ccc(CNC(=O)CN)cc1 | exchange of groups with methane | 20 | 8 |
| C=C(C)C(N)C(=O)NCc1ccc(OC)cc1 + Br = COc1ccc(CNC(=O)C(N)C(C)CBr)cc1 | addition of hydrogen bromide to the C=C bond | -64 | -18 |
| C=C(C)C(N)C(=O)NCc1ccc(OC)cc1 + Cl = COc1ccc(CNC(=O)C(N)C(C)CCl)cc1 | addition of hydrogen chloride to the C=C bond | -61 | -12 |
| C=C(C)C(N)C(=O)NCc1ccc(OC)cc1 + Br = COc1ccc(CNC(=O)C(N)C(C)(C)Br)cc1 | addition of hydrogen bromide to the C=C bond | -80 | -31 |
| C=C(C)C(N)C(=O)NCc1ccc(OC)cc1 + O = C=C(C)C(N)C(=O)O + COc1ccc(CN)cc1 | hydrolysis of the C(=O)-N bond | 41 | 30 |
| C=Cc1cccc(C)c1 + [H][H] = CCc1cccc(C)c1 | hydrogenation of the C=C bond | -118 | -82 |
| C=Cc1cccc(C)c1 + Cl = Cc1cccc(CCCl)c1 | addition of hydrogen chloride to the C=C bond | -55 | -11 |
| C=Cc1cccc(C)c1 + Cl = Cc1cccc(C(C)Cl)c1 | addition of hydrogen chloride to the C=C bond | -60 | -14 |
| C=Cc1cccc(C)c1 + BrBr = Cc1cccc(C(Br)CBr)c1 | addition of bromine to the C=C bond | -112 | -63 |
| C=Cc1cccc(C)c1 + O = Cc1cccc(CCO)c1 | addition of water to the C=C bond | -32 | 15 |
| C=Cc1cccc(C)c1 + ClCl = C=Cc1cccc(CCl)c1 + Cl | chlorination of a saturated carbon | -114 | -110 |
| C=Cc1cccc(C)c1 + Br = Cc1cccc(C(C)Br)c1 | addition of hydrogen bromide to the C=C bond | -69 | -23 |
| C=Cc1cccc(C)c1 + ClCl = C=Cc1cc(C)cc(Cl)c1 + Cl | chlorination of the aromatic ring | -124 | -122 |
| OCc1cc(O)ccc1Br + O[N+](=O)[O-] = O=[N+]([O-])c1cc(O)cc(CO)c1Br + O | nitration of the aromatic ring with nitric acid | -94 | -87 |
| OCc1cc(O)ccc1Br + ClCl = Oc1ccc(Br)c(C(O)Cl)c1 + Cl | chlorination of a saturated carbon | -133 | -130 |
| OCc1cc(O)ccc1Br + ClCl = OCc1cc(O)c(Cl)cc1Br + Cl | chlorination of the aromatic ring | -124 | -120 |
| OCc1cc(O)ccc1Br + ClCl = OCc1cc(O)cc(Cl)c1Br + Cl | chlorination of the aromatic ring | -113 | -111 |
| OCc1cc(O)ccc1Br + C = CO + Cc1cc(O)ccc1Br | exchange of groups with methane | 19 | 11 |
| OCc1cc(O)ccc1Br + O[N+](=O)[O-] = O=[N+]([O-])c1cc(Br)c(CO)cc1O + O | nitration of the aromatic ring with nitric acid | -136 | -128 |
| OCc1cc(O)ccc1Br = O=Cc1cc(O)ccc1Br + [H][H] | loss of hydrogen from the alcohol | 68 | 32 |
| OCc1cc(O)ccc1Br + Cl = OCc1cc(O)ccc1Cl + Br | exchange of bromine for chlorine | 5 | 5 |
| CCc1ccc(C(=O)O)cc1 + CO = CCc1ccc(C(=O)OC)cc1 + O | esterification with methanol | -20 | -15 |
| CCc1ccc(C(=O)O)cc1 + ClCl = O=C(O)c1ccc(CCCl)cc1 + Cl | chlorination of a saturated carbon | -119 | -117 |
| CCc1ccc(C(=O)O)cc1 = CCc1ccccc1 + O=C=O | loss of carbon dioxide | -15 | -59 |
| CCc1ccc(C(=O)O)cc1 + CN = CCc1ccc(C(=O)NC)cc1 + O | condensation of the acid with methylamine | -22 | -20 |
| CCc1ccc(C(=O)O)cc1 + ClCl = CCc1ccc(C(=O)O)c(Cl)c1 + Cl | chlorination of the aromatic ring | -100 | -98 |
| CCc1ccc(C(=O)O)cc1 + ClCl = CCc1ccc(C(=O)O)cc1Cl + Cl | chlorination of the aromatic ring | -123 | -119 |
| CCc1ccc(C(=O)O)cc1 + C = CC + Cc1ccc(C(=O)O)cc1 | exchange of groups with methane | 11 | 6 |
| CCc1ccc(C(=O)O)cc1 + C = CCc1ccc(C)cc1 + O=CO | exchange of groups with methane | 45 | 33 |
| CC(C)CN(C)C(=O)CC1CO1 + C = CC(=O)N(C)CC(C)C + CC1CO1 | exchange of groups with methane | 9 | -4 |
| CC(C)CN(C)C(=O)CC1CO1 + O = CC(C)CN(C)C(=O)CC(O)CO | opening of the epoxide with water | -108 | -64 |
| CC(C)CN(C)C(=O)CC1CO1 + ClCl = CC(C)CN(C)C(=O)C(Cl)C1CO1 + Cl | chlorination of a saturated carbon | -106 | -105 |
| CC(C)CN(C)C(=O)CC1CO1 + C = CCC + CCN(C)C(=O)CC1CO1 | exchange of groups with methane | 21 | 9 |
| CC(C)CN(C)C(=O)CC1CO1 + ClCl = CC(C)CN(CCl)C(=O)CC1CO1 + Cl | chlorination of a saturated carbon | -125 | -123 |
| CC(C)CN(C)C(=O)CC1CO1 + O = CNCC(C)C + O=C(O)CC1CO1 | hydrolysis of the C(=O)-N bond | 30 | 18 |
| O=C(OC1CNC2CCCCC21)c1cccnn1 + ClCl = O=C(OC1CNC2CCCCC21)c1cc(Cl)cnn1 + Cl | chlorination of the aromatic ring | -114 | -109 |
| O=C(OC1CNC2CCCCC21)c1cccnn1 + ClCl = O=C(OC1CNC2CCCCC21)c1nnccc1Cl + Cl | chlorination of the aromatic ring | -102 | -98 |
| O=C(OC1CNC2CCCCC21)c1cccnn1 + C = Cc1cccnn1 + O=COC1CNC2CCCCC21 | exchange of groups with methane | 21 | 7 |
| O=C(OC1CNC2CCCCC21)c1cccnn1 + ClCl = O=C(OC1CNC2(Cl)CCCCC12)c1cccnn1 + Cl | chlorination of a saturated carbon | -144 | -141 |
| O=C(OC1CNC2CCCCC21)c1cccnn1 + ClCl = O=C(OC1CNC2C(Cl)CCCC12)c1cccnn1 + Cl | chlorination of a saturated carbon | -134 | -129 |
| O=C(OC1CNC2CCCCC21)c1cccnn1 + O[N+](=O)[O-] = O=C(OC1CNC2CCCCC21)c1nnccc1[N+](=O)[O-] + O | nitration of the aromatic ring with nitric acid | -88 | -81 |
| O=C(OC1CNC2CCCCC21)c1cccnn1 + O = O=C(O)c1cccnn1 + OC1CNC2CCCCC12 | hydrolysis of the C(=O)-O bond | 6 | -1 |
| O=C(OC1CNC2CCCCC21)c1cccnn1 + O[N+](=O)[O-] = O=C(OC1CNC2CCCCC21)c1cc([N+](=O)[O-])cnn1 + O | nitration of the aromatic ring with nitric acid | -105 | -97 |
| COc1cccnc1N + ClCl = COc1ccc(Cl)nc1N + Cl | chlorination of the aromatic ring | -128 | -126 |
| COc1cccnc1N + ClCl = COc1cc(Cl)cnc1N + Cl | chlorination of the aromatic ring | -119 | -117 |
| COc1cccnc1N + ClCl = Nc1ncccc1OCCl + Cl | chlorination of a saturated carbon | -124 | -121 |
| COc1cccnc1N + O[N+](=O)[O-] = COc1c([N+](=O)[O-])ccnc1N + O | nitration of the aromatic ring with nitric acid | -98 | -92 |
| COc1cccnc1N + O[N+](=O)[O-] = COc1ccc([N+](=O)[O-])nc1N + O | nitration of the aromatic ring with nitric acid | -128 | -123 |